Reaction enthalpies from bond strengths, computed (isolated molecules, 298.15 K, bond dissociation enthalpies in kJ/mol, from a machine-learned potential, ±2 kJ/mol):

CCC1CCCC(OC)N1 + O → CO + CCC1CCCC(O)N1: ΔH 20.8 kJ/mol
  broken: C-O in CCC1CCCC(OC)N1 352.2, O-H in O 496.4
  formed: C-O in CO 384.1, O-H in CCC1CCCC(O)N1 443.7

CN(C)c1cccc(CN)c1C(C)(C)C + O → NCO + CN(C)c1ccccc1C(C)(C)C: ΔH -9.5 kJ/mol
  broken: C-C in CN(C)c1cccc(CN)c1C(C)(C)C 341.3, O-H in O 496.4
  formed: C-O in NCO 386.6, C-H in CN(C)c1ccccc1C(C)(C)C 460.6

NC(=O)c1ccnc(N)c1 + [H][H] → Nc1cc(C=O)ccn1 + N: ΔH 20.2 kJ/mol
  broken: C-N in NC(=O)c1ccnc(N)c1 415.5, H-H in [H][H] 435.4
  formed: C-H in Nc1cc(C=O)ccn1 382.1, N-H in N 448.6

CC1CCC(C(N)=O)C1 + OO → NC(=O)O + CC1CCC(O)C1: ΔH -284.6 kJ/mol
  broken: C-C in CC1CCC(C(N)=O)C1 351.8, O-O in OO 209.5
  formed: C-O in NC(=O)O 457.1, C-O in CC1CCC(O)C1 388.8